Enthalpies of isomers, calculated (gas phase, 298.15 K, ±1.4 kJ/mol):

C12H12BFN4O3S2

isomer: relative enthalpy (kJ/mol)
CO[C@@H](F)S/C(=C\B(O)O/C=C\c1cccnn1)c1ncsn1: 5
CO[C@@H](F)S/C(=C\B(O)O/C=C/c1cccnn1)c1ncsn1: 0
CO[C@@H](F)S/C(=C/B(O)O/C=C/c1cccnn1)c1ncsn1: 9
CO[C@@H](F)S/C(=C/B(O)O/C=C\c1cccnn1)c1ncsn1: 2

C13H21N5O5S

CS(=O)(=O)[C@@H]1CC[C@H](/C=C\COC(=O)[C@@H](N)c2nnno2)CCN1: 4
CS(=O)(=O)[C@@H]1CC[C@H](/C=C/COC(=O)[C@H](N)c2nnno2)CCN1: 0
CS(=O)(=O)[C@@H]1CC[C@@H](/C=C/COC(=O)[C@@H](N)c2nnno2)CCN1: 0
CS(=O)(=O)[C@@H]1CC[C@@H](/C=C\COC(=O)[C@@H](N)c2nnno2)CCN1: 4

C8H10O4S

CC#C/C=C/C(=O)OCS(C)(=O)=O: 0
CC#C/C=C\C(=O)OCS(C)(=O)=O: 4